Tautomers (calculated, isolated molecules, 298.15 K, ±0.4 kcal/mol)

tautomer A	tautomer B	ΔH (A to B) (kcal/mol)	ΔG (A to B) (kcal/mol)	B at equilibrium (%)
NCC=CC(=O)CF	NCC=CC(O)=CF	7.4	9.0	<1